Reaction thermochemistry, calculated (gas phase, 298.15 K, machine-learned potential, ±3 kJ/mol)

reaction: type | heat of reaction (kJ/mol)
- CN1CCC(S)C1 + chlorine, ClCl = CN1CC(S)C(Cl)C1 + hydrogen chloride, Cl: chlorination of a saturated carbon | -126
- CN1CCC(S)C1 + chlorine, ClCl = CN1CCC(S)C1Cl + hydrogen chloride, Cl: chlorination of a saturated carbon | -152
- CN1CCC(c2ccccc2)C1 + chlorine, ClCl = CN1CCC(Cl)(c2ccccc2)C1 + hydrogen chloride, Cl: chlorination of a saturated carbon | -123
- CN1CCC(c2ccccc2)C1 + nitric acid, O[N+](=O)[O-] = CN1CCC(c2cccc([N+](=O)[O-])c2)C1 + water, O: nitration of the aromatic ring with nitric acid | -131
- CN1CCC(c2ccccc2)C1 + nitric acid, O[N+](=O)[O-] = CN1CCC(c2ccccc2[N+](=O)[O-])C1 + water, O: nitration of the aromatic ring with nitric acid | -120
- CN1CCC(c2ccccc2)C1 + chlorine, ClCl = CN1CCC(c2cccc(Cl)c2)C1 + hydrogen chloride, Cl: chlorination of the aromatic ring | -125
- CN1CCC(c2ccccc2)C1 + chlorine, ClCl = CN1CCC(c2ccccc2)C1Cl + hydrogen chloride, Cl: chlorination of a saturated carbon | -154
- CN1CCC(c2ccccc2)C1 + chlorine, ClCl = CN1CCC(c2ccc(Cl)cc2)C1 + hydrogen chloride, Cl: chlorination of the aromatic ring | -124
- CN1CCCC1 + chlorine, ClCl = ClCN1CCCC1 + hydrogen chloride, Cl: chlorination of a saturated carbon | -143
- CN1CCCC1 + chlorine, ClCl = CN1CCC(Cl)C1 + hydrogen chloride, Cl: chlorination of a saturated carbon | -127
- COC(=O)C1CCN(Br)C1 + methane, C = CC1CCN(Br)C1 + methyl formate, COC=O: exchange of groups with methane | 37
- COC(=O)C1CCN(Br)C1 + water, O = methanol, CO + O=C(O)C1CCN(Br)C1: hydrolysis of the C(=O)-O bond | 21
- COC(=O)C1CCN(Br)C1 + chlorine, ClCl = COC(=O)C1(Cl)CCN(Br)C1 + hydrogen chloride, Cl: chlorination of a saturated carbon | -111
- COC(=O)C1CCN(Br)C1 + chlorine, ClCl = COC(=O)C1CC(Cl)N(Br)C1 + hydrogen chloride, Cl: chlorination of a saturated carbon | -136